Conformers of NN[C@H]1CC[C@@]2(NN)CN[C@@H]3SCN[C@]32C1 (computed, isolated molecules, atoms numbered as in the SMILES, hydrogens last, machine-learned potential, ±0.1 kcal/mol)

conformer,shape,relative energy (kcal/mol)
1,H17-N1-N2-C3 -5°; N1-N2-C3-C4 -71°; C5-C6-N7-N8 69°; C6-N7-N8-H26 -144°; hydrogen bond N1-H···N14 2.24 Å,0.00
2,H17-N1-N2-C3 -33°; N1-N2-C3-C4 58°; C5-C6-N7-N8 70°; C6-N7-N8-H26 -146°,0.56
3,H17-N1-N2-C3 162°; N1-N2-C3-C4 165°; C5-C6-N7-N8 71°; C6-N7-N8-H26 -146°,1.52
4,H17-N1-N2-C3 155°; N1-N2-C3-C4 59°; C5-C6-N7-N8 65°; C6-N7-N8-H26 30°,1.53